Proton affinities (computed, isolated molecules, 298.15 K, machine-learned potential, ±3 kJ/mol)

CC(C)(C)c1cc(Br)nc(C(F)(F)F)c1:

{"ion_formed": "CC(C)(C)c1cc(Br)[nH+]c(C(F)(F)F)c1", "atom": "N", "proton_affinity_kj_per_mol": 894.7}

CC(C)(C)c1cc(C(=O)O)cc(CN)n1:

{"ion_formed": "CC(C)(C)c1cc(C(=O)O)cc(CN)[nH+]1", "atom": "N", "proton_affinity_kj_per_mol": 985.2}
{"ion_formed": "CC(C)(C)c1cc(C(=O)O)cc(C[NH3+])n1", "atom": "N", "proton_affinity_kj_per_mol": 951.8}
{"ion_formed": "CC(C)(C)c1cc(C(O)=[OH+])cc(CN)n1", "atom": "O", "proton_affinity_kj_per_mol": 826.8}

CC(C)(C)c1cc(C(F)(F)F)cc(S)n1:

{"ion_formed": "CC(C)(C)c1cc(C(F)(F)F)cc(S)[nH+]1", "atom": "N", "proton_affinity_kj_per_mol": 916.0}
{"ion_formed": "CC(C)(C)c1cc(C(F)(F)F)cc([SH2+])n1", "atom": "S", "proton_affinity_kj_per_mol": 769.7}

CC(C)(C)c1cc(C2CC2)cc(F)n1:

{"ion_formed": "CC(C)(C)c1cc(C2CC2)cc(F)[nH+]1", "atom": "N", "proton_affinity_kj_per_mol": 941.1}